**Vibrations, computed (isolated molecules, harmonic)**

O=CC1(NS(=O)(=O)[C@@H]2CCN[C@H]3NCOC[C@H]32)CC1, C11H19N3O4S

Vibrational wavenumbers, cm⁻¹: 29, 39, 52, 61, 104, 117, 142, 178, 188, 195, 222, 244, 260, 271, 296, 308, 347, 354, 362, 404, 446, 458, 462, 483, 538, 551, 573, 598, 622, 664, 698, 759, 780, 794, 803, 804, 861, 881, 894, 915, 920, 957, 974, 986, 996, 1033, 1034, 1043, 1046, 1053, 1070, 1082, 1104, 1116, 1134, 1151, 1161, 1176, 1197, 1200, 1210, 1229, 1239, 1259, 1284, 1298, 1310, 1325, 1330, 1346, 1363, 1365, 1372, 1384, 1387, 1405, 1420, 1422, 1425, 1434, 1453, 1476, 1493, 1499, 1509, 1513, 1516, 1535, 1772, 2970, 2971, 2993, 3012, 3044, 3045, 3055, 3059, 3071, 3114, 3123, 3142, 3152, 3156, 3250, 3261, 3542, 3547, 3571
Zero-point energy: 836 kJ/mol
Entropy at 298.15 K (vibrations below 60 cm^-1 counted as 60): 562.8 J/(mol K)
Rotational constants (GHz): 0.632, 0.236, 0.198

C[S@@](=O)[C@@H]1C[C@H]1Cc1ccccc1, C11H14OS

Vibrational wavenumbers, cm⁻¹: 32, 40, 55, 88, 126, 181, 219, 244, 290, 311, 344, 370, 393, 410, 413, 506, 587, 629, 690, 712, 733, 756, 812, 828, 860, 887, 912, 924, 953, 960, 988, 996, 1004, 1007, 1019, 1050, 1068, 1083, 1089, 1114, 1126, 1132, 1174, 1199, 1220, 1232, 1242, 1283, 1328, 1332, 1336, 1362, 1428, 1451, 1471, 1488, 1490, 1497, 1533, 1632, 1653, 3039, 3039, 3086, 3140, 3142, 3144, 3151, 3157, 3166, 3169, 3186, 3196, 3208, 3234
Zero-point energy: 588 kJ/mol
Entropy at 298.15 K (vibrations below 60 cm^-1 counted as 60): 471.4 J/(mol K)
Rotational constants (GHz): 1.215, 0.448, 0.379